# Computed vibrations (gas phase, harmonic)

## C#C[C@@]1(NC(C)=O)C[C@@H]2CCC[C@H]2C[C@H]1C(F)F, C14H19F2NO

Frequencies (harmonic, cm-1): 42, 50, 59, 74, 82, 95, 103, 110, 120, 167, 194, 241, 269, 286, 299, 312, 330, 348, 405, 413, 455, 473, 508, 539, 564, 589, 593, 624, 630, 648, 656, 674, 701, 764, 777, 816, 868, 915, 941, 949, 972, 986, 1003, 1018, 1040, 1056, 1059, 1070, 1087, 1104, 1118, 1126, 1142, 1147, 1168, 1185, 1188, 1220, 1232, 1268, 1271, 1286, 1294, 1314, 1322, 1327, 1331, 1334, 1350, 1368, 1383, 1396, 1403, 1415, 1417, 1444, 1478, 1492, 1496, 1497, 1501, 1502, 1521, 1538, 1745, 2169, 2986, 3000, 3016, 3037, 3042, 3054, 3055, 3066, 3082, 3090, 3096, 3099, 3102, 3114, 3116, 3134, 3161, 3459, 3640
Zero-point energy: 8.481 eV
Entropy at 298.15 K (vibrations below 60 cm^-1 counted as 60): 569.5 J/(mol K)
Rotational constants (GHz): 0.592, 0.317, 0.275

## C#C[C@@]1(NC(C)=O)CCCO[C@H]1NN, C9H15N3O2

Frequencies (harmonic, cm-1): 37, 70, 82, 93, 113, 120, 149, 164, 229, 232, 265, 316, 318, 352, 393, 414, 431, 445, 520, 559, 576, 589, 608, 643, 650, 659, 754, 765, 854, 886, 892, 917, 952, 975, 1012, 1014, 1053, 1059, 1073, 1110, 1123, 1148, 1174, 1197, 1245, 1254, 1277, 1301, 1315, 1336, 1348, 1364, 1383, 1388, 1403, 1413, 1480, 1484, 1495, 1501, 1509, 1520, 1527, 1667, 1757, 2166, 2991, 3024, 3040, 3051, 3057, 3100, 3116, 3137, 3148, 3156, 3458, 3461, 3476, 3583, 3593
Zero-point energy: 6.664 eV
Entropy at 298.15 K (vibrations below 60 cm^-1 counted as 60): 500.6 J/(mol K)
Rotational constants (GHz): 0.940, 0.552, 0.452

## C#C[C@@]1(NC(C)=O)COC[C@@](NC(C)=O)(C(C)=O)C1, C13H18N2O4

Frequencies (harmonic, cm-1): 26, 37, 45, 53, 68, 83, 90, 104, 110, 128, 147, 163, 192, 206, 216, 259, 288, 299, 320, 353, 372, 394, 406, 460, 474, 475, 503, 512, 544, 552, 582, 589, 611, 633, 653, 659, 671, 676, 716, 802, 842, 902, 912, 955, 961, 983, 993, 1008, 1027, 1039, 1040, 1054, 1062, 1064, 1100, 1127, 1148, 1191, 1204, 1236, 1249, 1271, 1317, 1324, 1344, 1351, 1366, 1389, 1401, 1406, 1408, 1409, 1474, 1479, 1479, 1482, 1488, 1494, 1497, 1501, 1515, 1566, 1569, 1724, 1734, 1768, 2170, 3014, 3048, 3053, 3058, 3058, 3066, 3091, 3126, 3136, 3137, 3143, 3148, 3149, 3163, 3168, 3459, 3552, 3632
Zero-point energy: 8.226 eV
Entropy at 298.15 K (vibrations below 60 cm^-1 counted as 60): 614.7 J/(mol K)
Rotational constants (GHz): 0.501, 0.348, 0.271